**Reaction thermochemistry (calculated, isolated molecules, 298.15 K, from a machine-learned potential, ±0.04 eV)**

reaction                                                                                                       type                                             ΔH (eV)  Gibbs energy of reaction (eV)
CC(=O)Oc1ccc2ccc(CO)cc2n1 + O[N+](=O)[O-] (nitric acid) → CC(=O)Oc1ccc2c([N+](=O)[O-])cc(CO)cc2n1 + O (water)  nitration of the aromatic ring with nitric acid  -1.144   -1.080
CC(=O)Oc1ccc2ccc(CO)cc2n1 + ClCl (chlorine) → CC(=O)Oc1ccc2c(Cl)cc(CO)cc2n1 + Cl (hydrogen chloride)           chlorination of the aromatic ring                -1.260   -1.237
CC(=O)Oc1ccc2ccc(CO)cc2n1 → CC(=O)Oc1ccc2ccc(C=O)cc2n1 + [H][H] (hydrogen)                                     loss of hydrogen from the alcohol                0.618    0.253
CC(=O)Oc1ccc2ccc(CO)cc2n1 + ClCl (chlorine) → O=C(CCl)Oc1ccc2ccc(CO)cc2n1 + Cl (hydrogen chloride)             chlorination of a saturated carbon               -0.984   -0.943
CC(=O)Oc1ccc2ccc(F)nc2c1 + O (water) → CC(=O)O (acetic acid) + Oc1ccc2ccc(F)nc2c1                              hydrolysis of the C(=O)-O bond                   -0.134   -0.187
CC(=O)Oc1ccc2ccc(F)nc2c1 + ClCl (chlorine) → CC(=O)Oc1cc2nc(F)ccc2cc1Cl + Cl (hydrogen chloride)               chlorination of the aromatic ring                -1.200   -1.174
CC(=O)Oc1ccc2ccc(F)nc2c1 + ClCl (chlorine) → CC(=O)Oc1ccc2c(Cl)cc(F)nc2c1 + Cl (hydrogen chloride)             chlorination of the aromatic ring                -1.236   -1.209
CC(=O)Oc1ccc2ccc(F)nc2c1 + ClCl (chlorine) → O=C(CCl)Oc1ccc2ccc(F)nc2c1 + Cl (hydrogen chloride)               chlorination of a saturated carbon               -0.975   -0.932
CC(=O)Oc1ccc2ccc(N)nc2c1 + ClCl (chlorine) → CC(=O)Oc1cc(Cl)c2ccc(N)nc2c1 + Cl (hydrogen chloride)             chlorination of the aromatic ring                -1.260   -1.238
CC(=O)Oc1ccc2ccc(N)nc2c1 + ClCl (chlorine) → Nc1ccc2ccc(OC(=O)CCl)cc2n1 + Cl (hydrogen chloride)               chlorination of a saturated carbon               -0.988   -0.945
CC(=O)Oc1ccc2ccc(N)nc2c1 + O (water) → CC(=O)O (acetic acid) + Nc1ccc2ccc(O)cc2n1                              hydrolysis of the C(=O)-O bond                   -0.123   -0.175
CC(=O)Oc1ccc2ccc(N)nc2c1 + ClCl (chlorine) → CC(=O)Oc1cc2nc(N)ccc2cc1Cl + Cl (hydrogen chloride)               chlorination of the aromatic ring                -1.221   -1.194